Computed proton affinities (isolated molecules, 298.15 K, from a machine-learned potential, ±0.02 eV)

C=CCNC=Cc1ccco1:

{"ion_formed": "C=CC[NH2+]C=Cc1ccco1", "atom": "N", "proton_affinity_ev": 9.630}

C=CCNC=Cc1ccncc1:

{"ion_formed": "C=CCNC=Cc1cc[nH+]cc1", "atom": "N", "proton_affinity_ev": 10.452}
{"ion_formed": "C=CC[NH2+]C=Cc1ccncc1", "atom": "N", "proton_affinity_ev": 9.261}

C=CNC(Br)C=C:

{"ion_formed": "C=C[NH2+]C(Br)C=C", "atom": "N", "proton_affinity_ev": 8.932}

C=CNC(C#CC)C=C:

{"ion_formed": "C=C[NH2+]C(C#CC)C=C", "atom": "N", "proton_affinity_ev": 9.458}

C=CNC(C#N)C=C:

{"ion_formed": "C=C[NH2+]C(C#N)C=C", "atom": "N", "proton_affinity_ev": 8.777}
{"ion_formed": "C=CNC(C#[NH+])C=C", "atom": "N", "proton_affinity_ev": 8.271}

C=CNC(C)C=C:

{"ion_formed": "C=C[NH2+]C(C)C=C", "atom": "N", "proton_affinity_ev": 9.467}

C=CNC(C=C)C(=C)C:

{"ion_formed": "C=C[NH2+]C(C=C)C(=C)C", "atom": "N", "proton_affinity_ev": 9.472}

C=CNC(C=C)C(=O)OC:

{"ion_formed": "C=C[NH2+]C(C=C)C(=O)OC", "atom": "N", "proton_affinity_ev": 9.408}
{"ion_formed": "C=CNC(C=C)C(=[OH+])OC", "atom": "O", "proton_affinity_ev": 8.932}

C=CNC(C=C)C(C)(C)C:

{"ion_formed": "C=C[NH2+]C(C=C)C(C)(C)C", "atom": "N", "proton_affinity_ev": 9.617}

C=CNC(C=C)C(C)=O:

{"ion_formed": "C=C[NH2+]C(C=C)C(C)=O", "atom": "N", "proton_affinity_ev": 9.419}
{"ion_formed": "C=CNC(C=C)C(C)=[OH+]", "atom": "O", "proton_affinity_ev": 8.916}

C=CNC(C=C)C(C)C:

{"ion_formed": "C=C[NH2+]C(C=C)C(C)C", "atom": "N", "proton_affinity_ev": 9.550}

C=CNC(C=C)C(F)F:

{"ion_formed": "C=C[NH2+]C(C=C)C(F)F", "atom": "N", "proton_affinity_ev": 9.230}